**Reaction enthalpies from bond strengths (computed, gas phase, 298.15 K, bond dissociation enthalpies in kJ/mol, machine-learned potential, ±2 kJ/mol)**

NN1CC(S)CC1=O + CCl → C + NN1CC(S)C(Cl)C1=O: ΔH -11.3 kJ/mol
  broken: H-C in NN1CC(S)CC1=O 394.0, C-Cl in CCl 349.7
  formed: H-C in C 438.0, C-Cl in NN1CC(S)C(Cl)C1=O 317.0